Calculated bond dissociation enthalpies (gas phase, 298.15 K, ±0.5 kcal/mol)

**NC(=O)CSCC1CC1**

bond	radicals formed	bond dissociation enthalpy (kcal/mol)
C-N	[NH2] (amino radical) + O=[C]CSCC1CC1	100.7
C-C	N[C]=O + [CH2]SCC1CC1	81.9
C-S	[CH2]C(N)=O + [S]CC1CC1	72.5
C-S	NC(=O)C[S] + [CH2]C1CC1	73.0
C-C	[CH2]SCC(N)=O + [CH]1CC1	93.3
N-H	[NH]C(=O)CSCC1CC1 + [H] (hydrogen atom)	113.2
C-H	NC(=O)[CH]SCC1CC1 + [H] (hydrogen atom)	90.0
C-H	NC(=O)CS[CH]C1CC1 + [H] (hydrogen atom)	93.5
C-H	NC(=O)CSC[C]1CC1 + [H] (hydrogen atom)	107.4
C-H	NC(=O)CSCC1[CH]C1 + [H] (hydrogen atom)	108.7

**NC(=O)CSCC=O**

bond	radicals formed	bond dissociation enthalpy (kcal/mol)
C-N	[NH2] (amino radical) + O=[C]CSCC=O	100.2
C-C	N[C]=O + [CH2]SCC=O	81.7
C-S	[CH2]C(N)=O + O=CC[S]	72.8
C-S	NC(=O)C[S] + [CH2]C=O	67.9
C-C	[CH2]SCC(N)=O + [CH]=O (formyl radical)	77.3
N-H	[NH]C(=O)CSCC=O + [H] (hydrogen atom)	114.8
C-H	NC(=O)[CH]SCC=O + [H] (hydrogen atom)	91.3
C-H	NC(=O)CS[CH]C=O + [H] (hydrogen atom)	82.6
C-H	NC(=O)CSC[C]=O + [H] (hydrogen atom)	90.9

**NC(=O)CSCF**

bond	radicals formed	bond dissociation enthalpy (kcal/mol)
C-N	[NH2] (amino radical) + O=[C]CSCF	100.3
C-C	N[C]=O + [CH2]SCF	81.4
C-S	[CH2]C(N)=O + FC[S]	70.8
C-S	NC(=O)C[S] + [CH2]F	75.2
C-F	[CH2]SCC(N)=O + [F] (fluorine atom)	104.8
N-H	[NH]C(=O)CSCF + [H] (hydrogen atom)	113.2
C-H	NC(=O)[CH]SCF + [H] (hydrogen atom)	90.8
C-H	NC(=O)CS[CH]F + [H] (hydrogen atom)	97.0

**NC(=O)CSCc1ccccc1**

bond	radicals formed	bond dissociation enthalpy (kcal/mol)
C-N	[NH2] (amino radical) + O=[C]CSCc1ccccc1	99.7
C-C	N[C]=O + [CH2]SCc1ccccc1	82.1
C-S	[CH2]C(N)=O + [S]Cc1ccccc1	73.7
C-S	NC(=O)C[S] + [CH2]c1ccccc1 (benzyl radical)	64.0
C-C	[CH2]SCC(N)=O + [c]1ccccc1 (phenyl radical)	97.8
N-H	[NH]C(=O)CSCc1ccccc1 + [H] (hydrogen atom)	113.0
C-H	NC(=O)[CH]SCc1ccccc1 + [H] (hydrogen atom)	90.2
C-H	NC(=O)CS[CH]c1ccccc1 + [H] (hydrogen atom)	85.4
C-H	NC(=O)CSCc1[c]cccc1 + [H] (hydrogen atom)	112.9
C-H	NC(=O)CSCc1c[c]ccc1 + [H] (hydrogen atom)	112.7
C-H	NC(=O)CSCc1cc[c]cc1 + [H] (hydrogen atom)	112.9

**NCCSCC(=O)O**

bond	radicals formed	bond dissociation enthalpy (kcal/mol)
C-N	[NH2] (amino radical) + [CH2]CSCC(=O)O	84.6
C-C	[CH2]N + [CH2]SCC(=O)O	76.2
C-S	[CH2]CN + O=C(O)C[S]	76.0
C-S	NCC[S] + [CH2]C(=O)O	67.9
C-C	[CH2]SCCN + O=[C]O	83.5
C-O	NCCSC[C]=O + [OH] (hydroxyl radical)	107.7
N-H	[NH]CCSCC(=O)O + [H] (hydrogen atom)	100.3
C-H	N[CH]CSCC(=O)O + [H] (hydrogen atom)	89.1
C-H	NC[CH]SCC(=O)O + [H] (hydrogen atom)	93.8
C-H	NCCS[CH]C(=O)O + [H] (hydrogen atom)	84.7
O-H	NCCSCC([O])=O + [H] (hydrogen atom)	106.0

**NCCSCC(N)=O**

bond	radicals formed	bond dissociation enthalpy (kcal/mol)
C-N	[NH2] (amino radical) + [CH2]CSCC(N)=O	85.4
C-C	[CH2]N + [CH2]SCC(N)=O	76.8
C-S	[CH2]CN + NC(=O)C[S]	75.7
C-S	NCC[S] + [CH2]C(N)=O	71.4
C-C	[CH2]SCCN + N[C]=O	81.0
C-N	NCCSC[C]=O + [NH2] (amino radical)	99.9
N-H	[NH]CCSCC(N)=O + [H] (hydrogen atom)	100.4
C-H	N[CH]CSCC(N)=O + [H] (hydrogen atom)	88.8
C-H	NC[CH]SCC(N)=O + [H] (hydrogen atom)	93.8
C-H	NCCS[CH]C(N)=O + [H] (hydrogen atom)	88.8
N-H	[NH]C(=O)CSCCN + [H] (hydrogen atom)	112.9

**NCCSCC=O**

bond	radicals formed	bond dissociation enthalpy (kcal/mol)
C-N	[NH2] (amino radical) + [CH2]CSCC=O	84.2
C-C	[CH2]N + [CH2]SCC=O	75.8
C-S	[CH2]CN + O=CC[S]	75.3
C-S	NCC[S] + [CH2]C=O	66.0
C-C	[CH2]SCCN + [CH]=O (formyl radical)	75.6
N-H	[NH]CCSCC=O + [H] (hydrogen atom)	99.3
C-H	N[CH]CSCC=O + [H] (hydrogen atom)	88.9
C-H	NC[CH]SCC=O + [H] (hydrogen atom)	94.2
C-H	NCCS[CH]C=O + [H] (hydrogen atom)	82.0
C-H	NCCSC[C]=O + [H] (hydrogen atom)	88.9

**NCCSCCl**

bond	radicals formed	bond dissociation enthalpy (kcal/mol)
C-N	[NH2] (amino radical) + [CH2]CSCCl	85.1
C-C	[CH2]N + [CH2]SCCl	77.1
C-S	[CH2]CN + [S]CCl	76.4
C-S	NCC[S] + [CH2]Cl	71.3
C-Cl	[CH2]SCCN + [Cl] (chlorine atom)	76.2
N-H	[NH]CCSCCl + [H] (hydrogen atom)	100.7
C-H	N[CH]CSCCl + [H] (hydrogen atom)	89.6
C-H	NC[CH]SCCl + [H] (hydrogen atom)	94.1
C-H	NCCS[CH]Cl + [H] (hydrogen atom)	92.0